**Bond strengths, calculated (gas phase, 298.15 K, some bonds left out, machine-learned potential, ±2 kJ/mol)**

C=CCc1ccccc1

bond	radicals formed	bond dissociation enthalpy (kJ/mol)
C-H	C=C[CH]c1ccccc1 + [H]	328
C-C	[CH2]C=C + [c]1ccccc1	368
C-C	[CH]=C + [CH2]c1ccccc1	369
C-H	C=[C]Cc1ccccc1 + [H]	451
C-H	[CH]=CCc1ccccc1 + [H]	466
C-H	C=CCc1c[c]ccc1 + [H]	471
C-H	C=CCc1[c]cccc1 + [H]	471
C-H	C=CCc1cc[c]cc1 + [H]	472

CP(C)n1cnc(N)n1

bond	radicals formed	bond dissociation enthalpy (kJ/mol)
N-P	C[P]C + NC1=N[N]C=N1	308
C-P	[CH3] + C[P]n1cnc(N)n1	312
N-H	CP(C)n1cnc([NH])n1 + [H]	399
C-H	[CH2]P(C)n1cnc(N)n1 + [H]	418
C-N	CP(C)n1cn[c]n1 + [NH2]	474
C-H	CP(C)n1[c]nc(N)n1 + [H]	496

CCCc1c[nH]cn1

bond	radicals formed	bond dissociation enthalpy (kJ/mol)
C-C	[CH2]C + [CH2]c1c[nH]cn1	327
C-H	CC[CH]c1c[nH]cn1 + [H]	373
C-C	[CH3] + [CH2]Cc1c[nH]cn1	377
N-H	CCCC1=C[N]C=N1 + [H]	392
C-H	C[CH]Cc1c[nH]cn1 + [H]	416
C-H	[CH2]CCc1c[nH]cn1 + [H]	423
C-C	[CH2]CC + [c]1c[nH]cn1	456
C-H	CCCc1c[nH][c]n1 + [H]	486
C-H	CCCc1[c][nH]cn1 + [H]	503

NC(=O)NBr

bond	radicals formed	bond dissociation enthalpy (kJ/mol)
Br-N	[NH]C(N)=O + [Br]	220
C-N	N[C]=O + [NH]Br	345
N-H	NC(=O)[N]Br + [H]	399
N-H	[NH]C(=O)NBr + [H]	464

CSc1cocc1CO

bond	radicals formed	bond dissociation enthalpy (kJ/mol)
C-S	[CH3] + OCc1cocc1[S]	269
C-O	[CH2]c1cocc1SC + [OH]	346
C-H	CSc1cocc1[CH]O + [H]	362
C-S	C[S] + OCc1[c]coc1	394
C-H	[CH2]Sc1cocc1CO + [H]	402
O-H	CSc1cocc1C[O] + [H]	443
C-C	CSc1[c]coc1 + [CH2]O	453
C-H	CSc1co[c]c1CO + [H]	498
C-H	CSc1[c]occ1CO + [H]	504

CCB(C)C

bond	radicals formed	bond dissociation enthalpy (kJ/mol)
C-C	[CH3] + [CH2]B(C)C	342
C-H	C[CH]B(C)C + [H]	379
C-H	[CH2]B(C)CC + [H]	403
C-H	[CH2]CB(C)C + [H]	407
C-B	[CH2]C + C[B]C	419
C-B	C[B]CC + [CH3]	432

ONc1nnon1

bond	radicals formed	bond dissociation enthalpy (kJ/mol)
O-H	[O]Nc1nnon1 + [H]	329
N-H	O[N]c1nnon1 + [H]	336
C-N	[NH]O + [c]1nnon1	393

C#CCCC(=N)C#CC

bond	radicals formed	bond dissociation enthalpy (kJ/mol)
C-C	C#C[CH2] + [CH2]C(=N)C#CC	290
C-C	C#CC[CH2] + CC#C[C]=N	362
C-H	C#C[CH]CC(=N)C#CC + [H]	373
C-H	C#CCCC(=N)C#C[CH2] + [H]	374
C-H	C#CC[CH]C(=N)C#CC + [H]	376
N-H	C#CCCC(=[N])C#CC + [H]	389
C-C	C#CCC[C]=N + [C]#CC	511
C-C	[C]#C + [CH2]CC(=N)C#CC	522
C-C	[C]#CC(=N)CCC#C + [CH3]	527
C-H	[C]#CCCC(=N)C#CC + [H]	558